Binding of pairs of molecules, calculated (gas phase, best geometry found, against the relaxed molecules far apart, ±0.1 kcal/mol)

| pair | binding energy (kcal/mol) | closest contact |
| --- | --- | --- |
| C=O (formaldehyde) with CF (fluoromethane) | 3.1 | O···H 2.55 Å |
| OCC#CBr with C1CO1 (ethylene oxide) | 8.0 | H···O 1.84 Å |
| O=[N+]([O-])[C@@H](O)Cl with CC(=O)O (acetic acid) | 10.0 | H···O 1.71 Å |
| C=C=CCC with CC(C)=O (acetone) | 3.7 | H···H 2.72 Å |
| O=CC/C=N/O with ClC(Cl)Cl (chloroform) | 5.3 | N···H 2.27 Å |
| CCCC(=O)O with CBr (bromomethane) | 5.5 | H···Br 2.49 Å |
| C=C[C@@H](C)N=O with CNC (dimethylamine) | 4.4 | H···H 2.46 Å |
| C/N=C/F with CNC(C)=O (N-methylacetamide) | 6.2 | N···H 2.13 Å |
| O=C(O)CO[SiH3] with C=C (ethylene) | 3.2 | H···H 2.85 Å |
| CS(=O)(=O)C[SiH3] with Oc1ccccc1 (phenol) | 7.7 | O···H 1.88 Å |
| COCC(C)=S with N (ammonia) | 3.6 | H···H 2.35 Å |
| O=COCF with CNC(C)=O (N-methylacetamide) | 6.2 | O···H 2.51 Å |

9
C=O and CF, binding energy 3.1 kcal/mol
C 0.7387 1.6019 0.6252
O 0.6168 1.8027 -0.5577
H -0.0828 1.7900 1.3305
H 1.6759 1.2200 1.0533
C -0.6140 -1.2963 -0.5570
F -0.1492 -1.0215 0.7232
H -1.6562 -1.5944 -0.4850
H -0.5123 -0.3990 -1.1606
H -0.0169 -2.1034 -0.9718

15
OCC#CBr and C1CO1, binding energy 8.0 kcal/mol
O 1.7025 -0.1137 -0.5702
C 1.9389 1.1346 0.0386
C 0.9666 1.4447 1.0967
C 0.1383 1.6792 1.9424
Br -1.0975 2.0129 3.1972
H 0.8092 -0.0969 -0.9477
H 2.9370 1.0935 0.4700
H 1.9285 1.9456 -0.6943
C -1.0931 -1.8385 -1.0826
C -1.6115 -0.8518 -0.1411
O -0.9518 -0.4332 -1.3464
H -0.1646 -2.3444 -0.8545
H -1.7728 -2.3490 -1.7499
H -2.6712 -0.6390 -0.1230
H -1.0587 -0.6440 0.7649

16
O=[N+]([O-])[C@@H](O)Cl and CC(=O)O, binding energy 10.0 kcal/mol
O -0.4505 -0.4921 1.5107
N 0.5458 -0.5026 2.2107
O 0.6034 -0.8046 3.3868
C 1.8694 -0.0893 1.5463
O 1.9266 -0.4776 0.2731
Cl 1.9543 1.6758 1.7884
H 2.6436 -0.5537 2.1440
H 1.2662 0.0040 -0.2752
C -1.5481 -0.7521 -1.3626
C -0.9077 0.5743 -1.5987
O 0.2320 0.8784 -1.3202
O -1.7395 1.4529 -2.1680
H -2.2312 -0.6593 -0.5202
H -2.1205 -1.0471 -2.2377
H -0.7917 -1.4892 -1.1221
H -1.2521 2.2822 -2.2553